## Electron affinities of radicals, computed (gas phase, 298.15 K, ±2 kJ/mol)

radical,anion,electron affinity (kJ/mol)
[O]C(=O)C(CCc1ccccc1)N=O,O=NC(CCc1ccccc1)C(=O)[O-],399.1